Computed geometry (isolated molecules, Å, at the energy minimum)

38
C12H18BrN2O2PS2
H -3.5352 4.8798 -0.6715
H -1.2534 -3.8904 -0.4112
C 0.6568 -1.0190 -0.0132
C -0.7773 1.3426 0.5794
N -2.5299 2.9429 0.2810
S 0.9603 1.7232 3.4771
H 2.3747 3.0453 -1.1715
H -0.5476 -5.5378 1.2204
H 2.3400 3.7164 -2.8266
C 0.4715 3.7580 -1.8343
H 1.5217 -1.5417 0.4049
H 0.8947 -5.1485 2.1841
C -0.6972 -3.1497 0.1746
C -2.0516 1.8423 0.8499
O 0.4115 -3.7466 0.8104
C -0.4422 3.0853 -0.8674
H 1.6664 2.1019 -2.4628
C 1.3514 0.5505 2.1543
C -1.7345 3.5800 -0.5864
H -0.6411 -4.3093 2.5030
C 1.8050 3.1180 -2.0964
Br -1.7778 -1.2081 -1.5024
H 1.8973 1.1210 1.4012
H 1.9929 -0.2472 2.5256
H 1.4940 -3.1717 -1.5037
H 0.0181 -3.3661 -2.4648
N 0.0155 1.9800 -0.2794
H 1.0196 -0.2618 -0.7107
C -0.1661 -2.0654 -0.7516
H 0.1896 0.8924 4.1899
O 0.1222 4.7852 -2.3820
P -0.1728 -0.1788 1.4118
H 0.9555 -1.8695 -2.5823
H -2.7035 1.3318 1.5471
C -0.0005 -4.7380 1.7272
S -2.3771 5.0227 -1.3352
H -1.3735 -2.7158 0.9176
C 0.6227 -2.6540 -1.9059
SMILES: COC[C@@](C)(Br)C[P@@](CS)c1cnc(S)c(C(C)=O)n1

26
C10H14OS
H -3.9339 -1.2111 -0.4034
H -5.1877 -0.6566 0.7277
C 0.5794 0.9671 0.4383
H 2.1204 1.6539 -0.8793
C -1.6355 0.3625 -0.3622
H 0.0083 0.9080 -1.6219
C -4.2482 -0.3968 0.2520
H -2.3013 0.2102 -1.1972
C -1.1705 0.3765 2.0037
H 2.2608 -0.2402 -2.2417
H -1.5231 0.2214 3.0132
H 2.2760 2.2418 0.7696
C 2.6400 -1.2749 -0.3773
S 3.2193 0.1137 0.6213
C -0.3158 0.7579 -0.5997
C -2.0636 0.1759 0.9458
H 0.8198 0.8977 2.5719
C 1.9957 1.3779 0.1669
H 3.2138 -2.1277 -0.0159
C 0.1306 0.7616 1.7485
O -3.3216 -0.1980 1.3009
H 3.8844 -0.9120 -2.1041
H 1.5927 -1.4584 -0.1355
H 2.5023 -1.9746 -2.4125
H -4.3780 0.5124 -0.3374
C 2.8358 -1.0882 -1.8719
SMILES: CCSCc1ccc(OC)cc1

29
C10H13N3O3
C 0.7257 -2.1699 2.1231
H -1.1025 1.2033 -2.4802
H 0.4764 3.0621 -2.8147
H 1.2522 -3.1065 -0.3228
N -0.3686 -4.3397 0.0765
H 0.3747 -3.1858 2.2930
C -0.4830 -1.8387 0.0722
C -1.8662 0.0303 -0.1594
H 1.0615 3.3172 1.4172
C -0.6297 1.6643 -1.6225
O -1.3234 -4.2772 0.8320
C 0.5876 2.8552 0.5603
H -2.1254 -0.0707 0.8956
H 0.7746 -1.6487 3.0728
N 1.8184 4.3404 -0.9145
C -0.2994 1.8002 0.7403
H 1.7183 -2.1763 1.6742
H -2.7813 0.2006 -0.7239
H -0.5090 1.4455 1.7409
C -0.9239 1.1911 -0.3436
O 0.1911 -5.3617 -0.2818
H 1.9133 4.9646 -0.1308
C 0.1800 -3.0601 -0.4895
C 0.8786 3.3224 -0.7208
C 0.2590 2.7114 -1.8138
H 1.6929 4.8544 -1.7707
H -0.0250 -3.0983 -1.5534
O -0.1951 -1.4279 1.3292
N -1.2719 -1.2016 -0.6848
SMILES: CO/C(C[N+](=O)[O-])=N\Cc1ccc(N)cc1

26
C9H12BrNO2Si
Si -0.1514 1.6383 0.5850
C 0.3267 2.8763 -0.7233
C 0.3030 -4.1427 -1.4629
C 0.2760 -2.7214 -0.9703
H 0.1117 3.8860 -0.3684
C 0.7994 1.8908 2.1677
H -2.3160 1.1173 1.7086
H 1.8757 1.8299 2.0179
O -0.8983 -4.7209 -1.4930
Br 2.9522 0.3180 -0.3483
H 2.3861 -2.4336 -1.1892
H -0.2481 2.7151 -1.6362
C 1.3490 -0.6823 -0.4373
H -2.1686 2.8243 1.3101
O 1.3126 -4.6992 -1.7968
C -1.9755 1.8149 0.9425
H 1.3844 2.8246 -0.9750
H 0.5695 2.8753 2.5797
H -1.5294 -4.0525 -1.1718
C 0.1240 -0.1238 -0.0608
H -1.9649 -0.6350 0.0745
C 1.4488 -1.9869 -0.8948
C -0.9763 -0.9848 -0.1908
H 0.5172 1.1448 2.9118
N -0.9209 -2.2431 -0.6298
H -2.5871 1.6705 0.0510
SMILES: C[Si](C)(C)c1cnc(C(=O)O)cc1Br

31
C15H13FN2
H -1.8456 1.8467 -2.4265
F -2.2786 1.0890 5.6058
C -0.9527 1.1517 3.6691
H 0.0969 1.2719 1.8066
C -1.2038 1.0273 -0.5472
C 0.8249 -0.3831 -2.3721
C 2.6560 -0.9943 -0.8995
C -2.1913 1.2513 4.2738
H 3.2881 -0.7592 -0.0529
C -0.8681 1.3188 2.2920
H 4.2070 -2.9831 -0.3192
C -3.2422 1.7134 2.1848
N 3.9278 -3.0212 -1.2845
H -0.0767 0.9580 4.2700
C 2.0878 -2.4235 -2.7442
C 1.0879 -1.5396 -3.1137
H -4.1164 1.9489 1.5956
H -0.6292 0.2238 -0.0815
C -3.3414 1.5318 3.5569
N -1.9801 1.7805 0.1411
H -4.2861 1.6160 4.0727
H 3.8186 -3.9683 -1.6048
H 0.4850 -1.7578 -3.9855
C -2.0129 1.5843 1.5359
C 1.6465 -0.1199 -1.2715
C -0.2612 0.5112 -2.7861
H -0.3840 0.6316 -3.8569
H 2.2641 -3.3167 -3.3294
H 1.5157 0.8002 -0.7185
C 2.8815 -2.1673 -1.6230
C -1.1177 1.1774 -1.9872
SMILES: Nc1ccc(/C=C\C=N\c2ccc(F)cc2)cc1

19
C7H8N2O2
H 1.1890 -0.0029 1.1803
C -0.5423 1.9845 1.0605
H -1.1918 0.7381 -0.6376
N -3.4812 2.3514 -0.8771
O 0.1955 2.1586 2.0085
H -1.0471 3.9264 0.3485
C 1.6412 -2.1518 -0.1647
C -0.4760 0.8280 0.1677
C 1.6080 -3.3421 -1.0838
H -0.0072 -1.3874 -1.1532
C 0.4755 -0.0998 0.3734
C -2.6531 2.6898 -0.1448
H -2.0020 3.3936 1.7208
C -1.5835 3.0748 0.7687
H 1.3247 -3.0658 -2.0978
H 2.5876 -3.8067 -1.0866
O 2.4503 -2.0042 0.7196
N 0.6322 -1.2234 -0.3945
H 0.8802 -4.0609 -0.7079
SMILES: CC(=O)N/C=C/C(=O)CC#N